## Bond dissociation enthalpy by substituent, computed (gas phase, 298.15 K, ±0.6 kcal/mol)

substituent,molecule,product,bond dissociation enthalpy (kcal/mol)
4-chlorophenyl,O=CN(C[SiH3])Cc1ccc(Cl)cc1,[CH]=O + [SiH3]C[N]Cc1ccc(Cl)cc1,91.8
acetamido,CC(=O)NCN(C=O)C[SiH3],CC(=O)NC[N]C[SiH3] + [CH]=O,92.2
trifluoromethyl,O=CN(C[SiH3])CC(F)(F)F,[CH]=O + FC(F)(F)C[N]C[SiH3],89.4
cyanomethyl,N#CCCN(C=O)C[SiH3],N#CCC[N]C[SiH3] + [CH]=O,89.9
H,CN(C=O)C[SiH3],C[N]C[SiH3] + [CH]=O,90.7